Computed bond dissociation enthalpies (gas phase, 298.15 K, some bonds left out, from a machine-learned potential, ±0.6 kcal/mol)

**Cc1ccc(Oc2ccccc2)s1**

bond	radicals formed	bond dissociation enthalpy (kcal/mol)
C-O	Cc1ccc([O])s1 + phenyl radical, [c]1ccccc1	63.7
C-O	Cc1cc[c]s1 + phenoxy radical, [O]c1ccccc1	81.5
C-H	[CH2]c1ccc(Oc2ccccc2)s1 + hydrogen atom, [H]	86.5
C-C	methyl radical, [CH3] + [c]1ccc(Oc2ccccc2)s1	107.9
C-H	Cc1ccc(Oc2c[c]ccc2)s1 + hydrogen atom, [H]	112.5
C-H	Cc1ccc(Oc2cc[c]cc2)s1 + hydrogen atom, [H]	113.6
C-H	Cc1ccc(Oc2[c]cccc2)s1 + hydrogen atom, [H]	113.9
C-H	Cc1[c]cc(Oc2ccccc2)s1 + hydrogen atom, [H]	115.2
C-H	Cc1c[c]c(Oc2ccccc2)s1 + hydrogen atom, [H]	116.9

**BrC=Cc1cccc(-c2ccco2)c1**

bond	radicals formed	bond dissociation enthalpy (kcal/mol)
C-Br	bromine atom, [Br] + [CH]=Cc1cccc(-c2ccco2)c1	80.0
C-H	BrC=[C]c1cccc(-c2ccco2)c1 + hydrogen atom, [H]	101.9
C-H	Br[C]=Cc1cccc(-c2ccco2)c1 + hydrogen atom, [H]	108.4
C-H	BrC=Cc1[c]c(-c2ccco2)ccc1 + hydrogen atom, [H]	111.6
C-H	BrC=Cc1[c]ccc(-c2ccco2)c1 + hydrogen atom, [H]	112.6
C-H	BrC=Cc1c[c]cc(-c2ccco2)c1 + hydrogen atom, [H]	113.0
C-H	BrC=Cc1cc[c]c(-c2ccco2)c1 + hydrogen atom, [H]	113.2
C-C	[CH]=CBr + [c]1cccc(-c2ccco2)c1	115.3
C-H	BrC=Cc1cccc(-c2[c]cco2)c1 + hydrogen atom, [H]	119.7
C-H	BrC=Cc1cccc(-c2cc[c]o2)c1 + hydrogen atom, [H]	120.0
C-H	BrC=Cc1cccc(-c2c[c]co2)c1 + hydrogen atom, [H]	120.0
C-C	BrC=Cc1c[c]ccc1 + [c]1ccco1	127.9

**NC(Cc1ccccc1)C(=O)OCCl**

bond	radicals formed	bond dissociation enthalpy (kcal/mol)
C-C	N[CH]C(=O)OCCl + benzyl radical, [CH2]c1ccccc1	59.9
C-H	N[C](Cc1ccccc1)C(=O)OCCl + hydrogen atom, [H]	79.8
C-N	amino radical, [NH2] + O=C([CH]Cc1ccccc1)OCCl	80.5
C-Cl	[CH2]OC(=O)C(N)Cc1ccccc1 + chlorine atom, [Cl]	82.8
C-C	N[CH]Cc1ccccc1 + O=[C]OCCl	87.3
C-H	NC([CH]c1ccccc1)C(=O)OCCl + hydrogen atom, [H]	92.5
C-O	NC([C]=O)Cc1ccccc1 + [O]CCl	95.5
C-H	NC(Cc1ccccc1)C(=O)O[CH]Cl + hydrogen atom, [H]	98.8
N-H	[NH]C(Cc1ccccc1)C(=O)OCCl + hydrogen atom, [H]	101.8
C-C	[CH2]C(N)C(=O)OCCl + phenyl radical, [c]1ccccc1	104.6
C-H	NC(Cc1c[c]ccc1)C(=O)OCCl + hydrogen atom, [H]	112.6
C-H	NC(Cc1cc[c]cc1)C(=O)OCCl + hydrogen atom, [H]	113.0
C-H	NC(Cc1[c]cccc1)C(=O)OCCl + hydrogen atom, [H]	113.0

**C#CCCC(=O)ON=Cc1ccccc1**

bond	radicals formed	bond dissociation enthalpy (kcal/mol)
N-O	C#CCCC([O])=O + [N]=Cc1ccccc1	52.9
C-O	C#CCC[C]=O + [O]N=Cc1ccccc1	72.2
C-C	C#C[CH2] + [CH2]C(=O)ON=Cc1ccccc1	75.1
C-H	C#C[CH]CC(=O)ON=Cc1ccccc1 + hydrogen atom, [H]	89.7
C-C	C#CC[CH2] + O=[C]ON=Cc1ccccc1	92.4
C-H	C#CC[CH]C(=O)ON=Cc1ccccc1 + hydrogen atom, [H]	95.2
C-H	C#CCCC(=O)ON=[C]c1ccccc1 + hydrogen atom, [H]	103.9
C-C	[CH]=NOC(=O)CCC#C + phenyl radical, [c]1ccccc1	112.5
C-H	C#CCCC(=O)ON=Cc1c[c]ccc1 + hydrogen atom, [H]	112.9
C-H	C#CCCC(=O)ON=Cc1cc[c]cc1 + hydrogen atom, [H]	112.9
C-H	C#CCCC(=O)ON=Cc1[c]cccc1 + hydrogen atom, [H]	113.1
C-C	[C]#C + [CH2]CC(=O)ON=Cc1ccccc1	125.1
C-H	[C]#CCCC(=O)ON=Cc1ccccc1 + hydrogen atom, [H]	133.2

**FC(F)(F)c1nccc(S)n1**

bond	radicals formed	bond dissociation enthalpy (kcal/mol)
C-S	FC(F)(F)c1n[c]ccn1 + sulfanyl radical, [SH]	86.2
S-H	FC(F)(F)c1nccc([S])n1 + hydrogen atom, [H]	89.8
C-C	F[C](F)F + Sc1ccn[c]n1	103.2
C-H	FC(F)(F)c1n[c]cc(S)n1 + hydrogen atom, [H]	108.4
C-H	FC(F)(F)c1nc[c]c(S)n1 + hydrogen atom, [H]	115.4
C-F	fluorine atom, [F] + F[C](F)c1nccc(S)n1	117.5